## Computed enthalpies of isomers (isolated molecules, 298.15 K)

### C2H7NSSi (±0.15 kcal/mol)

isomer: relative enthalpy (kcal/mol)
[SiH3][C@H]1C[N@@]1S: 0.8
[SiH3][C@H]1C[N@]1S: 0.0

### C8H11FO (±0.2 kcal/mol)

C=CCCC(=O)/C=C\CF: 0.5
C=CCCC(=O)/C=C/CF: 0.0

### C14H20N2O6 (±0.9 kcal/mol)

CCO[C@]1(CC(=O)n2nccc2C)CO[C@H](O)O[C@@H]1C(C)=O: 0.0
C[C@]1(N(O)C(=O)Oc2cc(C(N)=O)co2)CCC[C@H](CO)C1: 7.8

### C5H9NO (±0.3 kcal/mol)

COCCC#CN: 0.0
C=CCCCN=O: 11.3